Conformers (calculated, gas phase, atoms numbered as in the SMILES, hydrogens last, from a machine-learned potential, ±0.4 kJ/mol):

CN(C)[C@@H]1C[C@@H]1S(C)(=O)=O:

conformer,shape,ΔE (kJ/mol)
1,C1-N2-C4-C5 160°; C5-C6-S7-C8 -21°,0.00
2,C1-N2-C4-C5 159°; C5-C6-S7-C8 101°,2.87
3,C1-N2-C4-C5 -63°; C5-C6-S7-C8 -129°,3.12

C[C@@H]1C(=O)OC[C@@H]1C(=O)O:

conformer,shape,ΔE (kJ/mol)
1,C6-C7-C8-O9 -11°; C7-C8-O10-H18 179°,0.00
2,C6-C7-C8-O9 -26°; C7-C8-O10-H18 177°,2.52
3,C6-C7-C8-O9 136°; C7-C8-O10-H18 -178°,3.17
4,C6-C7-C8-O9 -158°; C7-C8-O10-H18 177°,5.30
5,C6-C7-C8-O9 143°; C7-C8-O10-H18 2°,19.41

CC(=O)CCOCC(N)=O:

conformer,shape,ΔE (kJ/mol)
1,C1-C2-C4-C5 -169°; C2-C4-C5-O6 67°; C4-C5-O6-C7 -176°; C5-O6-C7-C8 81°; O6-C7-C8-N9 9°; hydrogen bond N9-H···O3 2.04 Å,0.00
2,C1-C2-C4-C5 -167°; C2-C4-C5-O6 68°; C4-C5-O6-C7 64°; C5-O6-C7-C8 -101°; O6-C7-C8-N9 -13°,13.37
3,C1-C2-C4-C5 158°; C2-C4-C5-O6 -72°; C4-C5-O6-C7 172°; C5-O6-C7-C8 -179°; O6-C7-C8-N9 3°,13.43
4,C1-C2-C4-C5 -179°; C2-C4-C5-O6 180°; C4-C5-O6-C7 -178°; C5-O6-C7-C8 -178°; O6-C7-C8-N9 5°,13.45

O=C1NC(=O)[C@H](CCO)[C@@H]1Cc1ccccc1:

conformer,shape,ΔE (kJ/mol)
1,C4-C6-C7-C8 66°; C6-C7-C8-O9 -79°; C7-C8-O9-H24 71°; C6-C10-C11-C12 70°; C10-C11-C12-C13 57°; hydrogen bond O9-H···O5 1.95 Å,0.00
2,C4-C6-C7-C8 66°; C6-C7-C8-O9 -84°; C7-C8-O9-H24 59°; C6-C10-C11-C12 79°; C10-C11-C12-C13 57°; hydrogen bond O9-H···O5 1.87 Å,2.79
3,C4-C6-C7-C8 161°; C6-C7-C8-O9 -60°; C7-C8-O9-H24 177°; C6-C10-C11-C12 81°; C10-C11-C12-C13 59°,5.18
4,C4-C6-C7-C8 79°; C6-C7-C8-O9 64°; C7-C8-O9-H24 -171°; C6-C10-C11-C12 -60°; C10-C11-C12-C13 108°,5.85
5,C4-C6-C7-C8 158°; C6-C7-C8-O9 62°; C7-C8-O9-H24 179°; C6-C10-C11-C12 -68°; C10-C11-C12-C13 -81°,6.70

NCCC(=O)O/N=C/C1CC1:

conformer,shape,ΔE (kJ/mol)
1,H12-N1-C2-C3 -73°; N1-C2-C3-C4 67°; C2-C3-C4-O5 1°; C3-C4-O6-N7 -2°; C4-O6-N7-C8 180°,0.00
2,H12-N1-C2-C3 73°; N1-C2-C3-C4 -66°; C2-C3-C4-O5 -4°; C3-C4-O6-N7 178°; C4-O6-N7-C8 -179°,2.89
3,H12-N1-C2-C3 -74°; N1-C2-C3-C4 65°; C2-C3-C4-O5 10°; C3-C4-O6-N7 -177°; C4-O6-N7-C8 -171°,3.11
4,H12-N1-C2-C3 170°; N1-C2-C3-C4 67°; C2-C3-C4-O5 1°; C3-C4-O6-N7 -1°; C4-O6-N7-C8 -178°,3.66
5,H12-N1-C2-C3 74°; N1-C2-C3-C4 -67°; C2-C3-C4-O5 -3°; C3-C4-O6-N7 1°; C4-O6-N7-C8 -178°,3.81

NCCC(=O)O/N=C\C1CC1:

conformer,shape,ΔE (kJ/mol)
1,H12-N1-C2-C3 -73°; N1-C2-C3-C4 67°; C2-C3-C4-O5 1°; C3-C4-O6-N7 0°; C4-O6-N7-C8 -179°,0.00
2,H12-N1-C2-C3 -171°; N1-C2-C3-C4 -66°; C2-C3-C4-O5 -2°; C3-C4-O6-N7 -179°; C4-O6-N7-C8 -175°,2.52
3,H12-N1-C2-C3 -73°; N1-C2-C3-C4 65°; C2-C3-C4-O5 9°; C3-C4-O6-N7 -174°; C4-O6-N7-C8 -168°,2.58
4,H12-N1-C2-C3 62°; N1-C2-C3-C4 -64°; C2-C3-C4-O5 -12°; C3-C4-O6-N7 176°; C4-O6-N7-C8 178°,5.23